Calculated interaction energies of CN=C=S and C=C, S···C (isolated molecules, molecules kept rigid in the shapes that they have in contact, zero with the same shapes far apart, ±0.1 kcal/mol)

{"distance_angstrom": 3.54, "energy_kcal_per_mol": -2.1}
{"distance_angstrom": 3.74, "energy_kcal_per_mol": -3.0}
{"distance_angstrom": 3.94, "energy_kcal_per_mol": -3.2}
{"distance_angstrom": 4.14, "energy_kcal_per_mol": -3.0}
{"distance_angstrom": 4.34, "energy_kcal_per_mol": -2.8}
{"distance_angstrom": 4.64, "energy_kcal_per_mol": -2.3}
{"distance_angstrom": 4.94, "energy_kcal_per_mol": -1.9}
{"distance_angstrom": 5.44, "energy_kcal_per_mol": -1.3}
{"distance_angstrom": 5.94, "energy_kcal_per_mol": -0.8}
{"distance_angstrom": 6.94, "energy_kcal_per_mol": -0.3}
{"distance_angstrom": 7.94, "energy_kcal_per_mol": -0.2}
{"distance_angstrom": 9.94, "energy_kcal_per_mol": 0.0}